Computed proton affinities of OCCn1cnnc1 (gas phase, 298.15 K, machine-learned potential, ±1.9 kJ/mol)

ion formed: atom, proton affinity (kJ/mol)
OCCn1cn[nH+]c1: N, 956
[OH2+]CCn1cnnc1: O, 732